Computed reaction enthalpies from bond strengths (gas phase, 298.15 K, bond dissociation enthalpies in kJ/mol, machine-learned potential, ±2 kJ/mol)

S=CCc1ccncc1 + ClCl → S=CCc1ccnc(Cl)c1 + Cl
Broken: C-H in S=CCc1ccncc1 449, Cl-Cl in ClCl 242
Formed: C-Cl in S=CCc1ccnc(Cl)c1 388, H-Cl in Cl 431
ΔH = 691 - 819 = -128 kJ/mol